Molecules in contact, calculated (gas phase, best geometry found, against the relaxed molecules far apart, machine-learned potential, ±0.1 kcal/mol)

pair: interaction energy (kcal/mol), closest contact
C=O (formaldehyde) with FF (fluorine): -1.5, O···F 2.62 Å
N=CCCl with C=C (ethylene): -2.7, H···H 2.74 Å
CF (fluoromethane) with BrBr (bromine): -2.9, F···Br 2.83 Å
C=C=CCCF with N (ammonia): -3.3, F···H 2.27 Å
Cl/C=C/[C@@H]1CO1 with CF (fluoromethane): -3.5, H···F 2.54 Å
O=[N+]([O-])CO with ClC(Cl)Cl (chloroform): -4.1, O···H 2.37 Å
C=CCB(C)C with Cl (hydrogen chloride): -4.2, C···H 2.37 Å
FC/C=C/CS with CNC(C)=O (N-methylacetamide): -5.4, H···O 2.29 Å
CC(=O)O (acetic acid) with C#N (hydrogen cyanide): -5.6, O···H 2.03 Å
C[SiH2]C#N with CC(C)=O (acetone): -5.6, H···O 2.51 Å
O[C@@H]1C=CC1 with Nc1ccccc1 (aniline): -6.7, H···N 2.01 Å
C/C=C/CCO with O=c1cc[nH]c(=O)[nH]1 (uracil): -10.7, O···H 1.87 Å